Electron affinities of radicals (calculated, isolated molecules, 298.15 K, ±0.5 kcal/mol):

| radical | anion | electron affinity (kcal/mol) |
| --- | --- | --- |
| [CH2]S(=O)(=O)CC(=O)CO | [CH2-]S(=O)(=O)CC(=O)CO | 65.6 |
| CS(=O)(=O)[CH]C(=O)CO | CS(=O)(=O)[CH-]C(=O)CO | 81.8 |
| CS(=O)(=O)CC(=O)[CH]O | CS(=O)(=O)CC(=O)[CH-]O | 50.3 |
| CS(=O)(=O)CC(=O)C[O] | CS(=O)(=O)CC(=O)C[O-] | 69.8 |
| [CH2]S(=O)C(O)C(=O)Cc1ccc(C(F)(F)F)cc1 | [CH2-]S(=O)C(O)C(=O)Cc1ccc(C(F)(F)F)cc1 | 60.5 |
| CS(=O)[C](O)C(=O)Cc1ccc(C(F)(F)F)cc1 | CS(=O)[C-](O)C(=O)Cc1ccc(C(F)(F)F)cc1 | 52.5 |
| CS(=O)C(O)C(=O)[CH]c1ccc(C(F)(F)F)cc1 | CS(=O)C(O)C(=O)[CH-]c1ccc(C(F)(F)F)cc1 | 72.6 |
| [CH2]S(=O)CC(=O)C(O)C(N)=O | [CH2-]S(=O)CC(=O)C(O)C(N)=O | 62.2 |
| CS(=O)[CH]C(=O)C(O)C(N)=O | CS(=O)[CH-]C(=O)C(O)C(N)=O | 71.9 |
| CS(=O)CC(=O)[C](O)C(N)=O | CS(=O)CC(=O)[C-](O)C(N)=O | 60.6 |
| CS(=O)CC(=O)C([O])C(N)=O | CS(=O)CC(=O)C([O-])C(N)=O | 80.0 |
| CS(=O)CC(=O)C(O)C([NH])=O | CS(=O)CC(=O)C(O)C([NH-])=O | 84.0 |